Proton affinities, calculated (gas phase, 298.15 K, from a machine-learned potential, ±2 kJ/mol)

CC(=O)Nc1cc(S)[nH]n1

ion formed                 atom  proton affinity (kJ/mol)
CC(=O)Nc1cc(S)[nH][nH+]1   N     929.4
CC(=[OH+])Nc1cc(S)[nH]n1   O     885.3
CC(=O)Nc1cc([SH2+])[nH]n1  S     750.8

CC(=O)Nc1cc[nH]n1

ion formed             atom  proton affinity (kJ/mol)
CC(=O)Nc1cc[nH][nH+]1  N     934.0
CC(=[OH+])Nc1cc[nH]n1  O     928.4

CC(=O)Nc1ccn[nH]1

ion formed             atom  proton affinity (kJ/mol)
CC(=[OH+])Nc1ccn[nH]1  O     842.8

CC(=O)Oc1cc(C(C)(C)C)n[nH]1

ion formed                       atom  proton affinity (kJ/mol)
CC(=O)Oc1cc(C(C)(C)C)[nH+][nH]1  N     948.0
CC(=[OH+])Oc1cc(C(C)(C)C)n[nH]1  O     802.4

CC(=O)Oc1cc(C(N)=O)[nH]n1

ion formed                     atom  proton affinity (kJ/mol)
CC(=O)Oc1cc(C(N)=O)[nH][nH+]1  N     904.7
CC(=[OH+])Oc1cc(C(N)=O)[nH]n1  O     864.1
CC(=O)Oc1cc(C(N)=[OH+])[nH]n1  O     848.4

CC(=O)Oc1cc(Cc2ccccc2)n[nH]1

ion formed                        atom  proton affinity (kJ/mol)
CC(=O)Oc1cc(Cc2ccccc2)[nH+][nH]1  N     953.2
CC(=[OH+])Oc1cc(Cc2ccccc2)n[nH]1  O     805.4

CC(=O)Oc1cc(F)n[nH]1

ion formed                atom  proton affinity (kJ/mol)
CC(=O)Oc1cc(F)[nH+][nH]1  N     883.8
CC(=[OH+])Oc1cc(F)n[nH]1  O     767.1

CC(=O)Oc1cc(OC(F)(F)F)n[nH]1

ion formed                        atom  proton affinity (kJ/mol)
CC(=O)Oc1cc(OC(F)(F)F)[nH+][nH]1  N     890.4
CC(=[OH+])Oc1cc(OC(F)(F)F)n[nH]1  O     766.5
CC(=O)Oc1cc([OH+]C(F)(F)F)n[nH]1  O     696.8